**Calculated electron affinities of radicals (gas phase, 298.15 K, from a machine-learned potential, ±2 kJ/mol)**

radical	anion	electron affinity (kJ/mol)
[C]#CCCNC(=O)C(N)OC(F)(F)F	[C-]#CCCNC(=O)C(N)OC(F)(F)F	351
C#CCC[N]C(=O)C(N)OC(F)(F)F	C#CCC[N-]C(=O)C(N)OC(F)(F)F	335
C#CCCNC(=O)[C](N)OC(F)(F)F	C#CCCNC(=O)[C-](N)OC(F)(F)F	176
[NH]Cc1ncccc1Cc1ccccc1	[NH-]Cc1ncccc1Cc1ccccc1	123
[C]#CCCC(=S)c1ccc(C#N)cc1	[C-]#CCCC(=S)c1ccc(C#N)cc1	344
C=CCN[C](S)C(=O)O	C=CCN[C-](S)C(=O)O	154
C=CCNC([S])C(=O)O	C=CCNC([S-])C(=O)O	277